Reaction enthalpies from bond strengths (calculated, isolated molecules, 298.15 K, bond dissociation enthalpies in kJ/mol, ±2 kJ/mol):

NCCOCC(=O)O + hydrogen fluoride (F) -> O=C(O)F + COCCN: ΔH 31.2 kJ/mol
  broken: C-C in NCCOCC(=O)O 372.9, F-H in hydrogen fluoride (F) 570.3
  formed: C-F in O=C(O)F 508.9, C-H in COCCN 403.1

NCCOCC(F)(F)F + water (O) -> OCCOCC(F)(F)F + ammonia (N): ΔH 12.4 kJ/mol
  broken: C-N in NCCOCC(F)(F)F 366.6, O-H in water (O) 496.4
  formed: C-O in OCCOCC(F)(F)F 402.0, N-H in ammonia (N) 448.6